## Calculated bond lengths and angles (gas phase, atoms numbered as in the SMILES, hydrogens last)

### CC[C@H]1CC[C@H](CC(=O)O)C1=O

bond: length (Å)
- C1-C2: 1.522
- C2-C3: 1.519
- C3-C4: 1.531
- C4-C5: 1.535
- C5-C6: 1.529
- C6-C7: 1.516
- C7-C8: 1.504
- C8=O9: 1.204
- C8-O10: 1.347
- C6-C11: 1.527
- C11=O12: 1.207
- C11-C3: 1.519

angle: value (degrees)
- C1-C2-C3: 112.6
- C2-C3-C4: 116.8
- C2-C3-C11: 113.2
- C4-C3-C11: 103.4
- C3-C4-C5: 104.4
- C4-C5-C6: 103.6
- C5-C6-C7: 118.1
- C5-C6-C11: 104.3
- C7-C6-C11: 112.3
- C6-C7-C8: 112.6
- C7-C8-O9: 125.8
- C7-C8-O10: 111.6
- O9-C8-O10: 122.6
- C6-C11-O12: 124.4

### CC[C@H]1CC[C@@H](CC(=O)O)C1=O

bond: length (Å)
- C1-C2: 1.522
- C2-C3: 1.533
- C3-C4: 1.535
- C4-C5: 1.537
- C5-C6: 1.528
- C6-C7: 1.515
- C7-C8: 1.504
- C8=O9: 1.204
- C8-O10: 1.347
- C6-C11: 1.525
- C11=O12: 1.207
- C11-C3: 1.523

angle: value (degrees)
- C1-C2-C3: 112.3
- C2-C3-C4: 113.9
- C2-C3-C11: 109.6
- C4-C3-C11: 103.8
- C3-C4-C5: 104.9
- C4-C5-C6: 103.3
- C5-C6-C7: 118.7
- C5-C6-C11: 103.7
- C7-C6-C11: 112.8
- C6-C7-C8: 113.3
- C7-C8-O9: 126.2
- C7-C8-O10: 111.3
- O9-C8-O10: 122.5
- C6-C11-O12: 124.7

### CC(=O)c1cccc([C@H]2CO2)c1

bond: length (Å)
- C1-C2: 1.507
- C2=O3: 1.215
- C2-C4: 1.495
- C4:C5: 1.394
- C5:C6: 1.392
- C6:C7: 1.387
- C7:C8: 1.396
- C8-C9: 1.484
- C9-C10: 1.466
- C10-O11: 1.427
- C8:C12: 1.388
- C12:C4: 1.396
- O11-C9: 1.428

angle: value (degrees)
- C1-C2-O3: 121.0
- C1-C2-C4: 118.5
- O3-C2-C4: 120.5
- C2-C4-C5: 122.2
- C2-C4-C12: 118.3
- C5-C4-C12: 119.5
- C4-C5-C6: 120.0
- C5-C6-C7: 120.2
- C6-C7-C8: 120.1
- C7-C8-C9: 120.7
- C7-C8-C12: 119.5
- C9-C8-C12: 119.8
- C8-C9-C10: 121.4
- C8-C9-O11: 116.8

### C=C[C@H](C)C[C@H](C=C)C(C)=O

bond: length (Å)
- C1=C2: 1.333
- C2-C3: 1.498
- C3-C4: 1.527
- C3-C5: 1.532
- C5-C6: 1.528
- C6-C7: 1.504
- C7=C8: 1.332
- C6-C9: 1.530
- C9-C10: 1.502
- C9=O11: 1.211

angle: value (degrees)
- C1-C2-C3: 124.5
- C2-C3-C4: 110.3
- C2-C3-C5: 111.9
- C4-C3-C5: 109.8
- C3-C5-C6: 113.7
- C5-C6-C7: 111.2
- C5-C6-C9: 112.1
- C7-C6-C9: 106.1
- C6-C7-C8: 124.6
- C6-C9-C10: 116.2
- C6-C9-O11: 121.2
- C10-C9-O11: 122.5

### C=C[C@H](C)C[C@@H](C=C)C(C)=O

bond: length (Å)
- C1=C2: 1.333
- C2-C3: 1.499
- C3-C4: 1.527
- C3-C5: 1.533
- C5-C6: 1.520
- C6-C7: 1.509
- C7=C8: 1.332
- C6-C9: 1.531
- C9-C10: 1.506
- C9=O11: 1.210

angle: value (degrees)
- C1-C2-C3: 124.8
- C2-C3-C4: 110.3
- C2-C3-C5: 111.3
- C4-C3-C5: 109.6
- C3-C5-C6: 113.8
- C5-C6-C7: 114.2
- C5-C6-C9: 111.6
- C7-C6-C9: 107.3
- C6-C7-C8: 125.6
- C6-C9-C10: 116.3
- C6-C9-O11: 121.6
- C10-C9-O11: 122.1

### O=C[C@H]1CC[C@]2(C#C[N+](=O)[O-])CCCCN[C@H]2O1

bond: length (Å)
- O1=C2: 1.205
- C2-C3: 1.512
- C3-C4: 1.518
- C4-C5: 1.518
- C5-C6: 1.540
- C6-C7: 1.464
- C7#C8: 1.204
- C8-N9: 1.397
- N9=O10: 1.223
- N9-O11: 1.224
- C6-C12: 1.541
- C12-C13: 1.528
- C13-C14: 1.527
- C14-C15: 1.535
- C15-N16: 1.454
- N16-C17: 1.422
- C17-O18: 1.419
- O18-C3: 1.413
- C17-C6: 1.556

angle: value (degrees)
- O1-C2-C3: 122.6
- C2-C3-C4: 112.2
- C2-C3-O18: 106.4
- C4-C3-O18: 111.5
- C3-C4-C5: 108.5
- C4-C5-C6: 111.9
- C5-C6-C7: 109.8
- C5-C6-C12: 108.5
- C5-C6-C17: 109.8
- C7-C6-C12: 108.8
- C7-C6-C17: 108.1
- C12-C6-C17: 111.8
- C6-C7-C8: 178.3
- C7-C8-N9: 179.6